Electron affinities of radicals (computed, isolated molecules, 298.15 K, machine-learned potential, ±0.02 eV)

{"radical": "[O]Cc1cc(C(F)(F)F)[nH]n1", "anion": "[O-]Cc1cc(C(F)(F)F)[nH]n1", "electron_affinity_ev": 2.267}
{"radical": "OCC1=N[N]C(C(F)(F)F)=C1", "anion": "OCc1cc(C(F)(F)F)[n-]n1", "electron_affinity_ev": 3.854}
{"radical": "[O]Cc1cc(O)[nH]n1", "anion": "[O-]Cc1cc(O)[nH]n1", "electron_affinity_ev": 1.951}
{"radical": "[O]c1cc(CO)n[nH]1", "anion": "[O-]c1cc(CO)n[nH]1", "electron_affinity_ev": 2.482}
{"radical": "OCC1=N[N]C(O)=C1", "anion": "OCc1cc(O)[n-]n1", "electron_affinity_ev": 2.893}
{"radical": "[O]Cc1cc(S)n[nH]1", "anion": "[O-]Cc1cc(S)n[nH]1", "electron_affinity_ev": 2.743}
{"radical": "OCc1cc([S])n[nH]1", "anion": "OCc1cc([S-])n[nH]1", "electron_affinity_ev": 2.263}
{"radical": "OCC1=CC(S)=N[N]1", "anion": "OCc1cc(S)n[n-]1", "electron_affinity_ev": 3.109}